## Calculated electron affinities of radicals (isolated molecules, 298.15 K, ±3 kJ/mol)

| radical | anion | electron affinity (kJ/mol) |
| --- | --- | --- |
| O=C([CH]CO)Nc1cccc([N+](=O)[O-])c1 | O=C([CH-]CO)Nc1cccc([N+](=O)[O-])c1 | 244.0 |
| O=C(CCO)[N]c1cccc([N+](=O)[O-])c1 | O=C(CCO)[N-]c1cccc([N+](=O)[O-])c1 | 343.2 |